Calculated forces (meV/Å, ±9) and positions (Å), distorted molecules. Atoms in the order of the SMILES, hydrogens last

OC[C@@H]1CCC=C[C@H]1CO:

Energy above the relaxed shape: 5063 meV

atom Fx Fy Fz x y z
O1 1007 3651 -946 -1.855 1.315 -1.603
C2 -4272 1484 3385 -0.693 1.657 -0.769
C3 1275 -6481 -722 -0.386 0.598 0.138
C4 6947 -4329 -4869 0.257 0.842 1.427
C5 -2025 3955 3897 0.491 -0.315 2.350
C6 3778 -5960 -1764 0.985 -1.406 1.701
C7 1022 -3386 -289 1.094 -1.495 0.373
C8 -2039 1942 -4348 0.557 -0.509 -0.513
C9 6012 -8168 10817 -0.328 -1.207 -1.824
O10 -3475 8645 -9831 -0.362 -0.563 -2.826
H11 129 -2933 712 -2.067 2.261 -1.973
H12 2506 1131 -2414 0.116 2.104 -1.169
H13 -138 258 -1215 -1.052 2.386 0.019
H14 -756 57 522 -1.291 0.019 0.252
H15 -1243 -1300 851 1.282 1.345 1.088
H16 -4996 8610 5561 -0.107 1.570 1.810
H17 1095 219 -241 -0.503 -0.549 2.857
H18 -1095 -487 -848 1.211 0.042 3.166
H19 -1463 1472 -258 1.562 -2.264 2.219
H20 -960 2906 863 1.534 -2.546 -0.064
H21 -251 -960 695 1.312 0.106 -1.102
H22 -889 1253 322 0.365 -2.144 -2.022
H23 -1996 84 261 -1.128 -1.710 -1.348
H24 1826 -1664 -139 -1.090 0.175 -2.762

C#CCC(=C)CO/C=C/CCO:

Energy above the relaxed shape: 1387 meV

atom Fx Fy Fz x y z
C1 865 -255 1072 4.279 -1.445 3.338
C2 2089 -1187 2887 3.527 -1.086 2.456
C3 -1442 1847 -4096 2.674 -0.677 1.453
C4 -181 -1368 5144 1.225 -1.082 1.501
C5 610 556 -2581 0.764 -1.733 2.656
C6 799 -801 -2251 0.309 -0.691 0.444
O7 -240 -844 671 0.445 0.698 0.156
C8 1361 -1176 1174 -0.343 1.190 -0.831
C9 131 1982 150 -1.106 0.529 -1.670
C10 -350 -2682 -4412 -1.810 1.286 -2.686
C11 955 1283 3687 -3.307 1.265 -2.543
O12 559 -1328 -930 -3.619 2.045 -1.277
H13 -1345 506 -1633 4.981 -1.729 4.172
H14 -151 134 558 3.072 -1.021 0.463
H15 -42 -821 259 2.706 0.441 1.328
H16 -553 447 -490 1.463 -2.129 3.413
H17 440 124 277 -0.295 -2.012 2.681
H18 -1036 912 783 0.703 -1.297 -0.462
H19 149 219 -171 -0.720 -0.987 0.680
H20 -163 2046 -563 -0.114 2.198 -0.851
H21 -398 -2850 196 -1.249 -0.471 -1.587
H22 -417 1005 2330 -1.600 0.754 -3.773
H23 106 1590 113 -1.371 2.226 -2.837
H24 -249 -403 -187 -3.673 0.262 -2.411
H25 -919 713 -1370 -3.795 1.800 -3.286
H26 -582 353 -618 -3.011 1.671 -0.604